Computed conformers (gas phase, atoms numbered as in the SMILES, hydrogens last, machine-learned potential, ±0.4 kJ/mol)

**CP(C)C(=O)CC(=O)CC(=O)O**

conformer: shape, energy above the lowest (kJ/mol)
1: C1-P2-C4-O5 135°; P2-C4-C6-C7 108°; C4-C6-C7-O8 -128°; C6-C7-C9-C10 -90°; C7-C9-C10-O11 1°, 0.0
2: C1-P2-C4-O5 136°; P2-C4-C6-C7 172°; C4-C6-C7-O8 134°; C6-C7-C9-C10 -40°; C7-C9-C10-O11 23°, 3.6
3: C1-P2-C4-O5 -122°; P2-C4-C6-C7 -113°; C4-C6-C7-O8 104°; C6-C7-C9-C10 -72°; C7-C9-C10-O11 11°, 4.2

**O[C@H](Cl)/C=C/Cc1ccccc1**

1: H13-O1-C2-Cl3 66°; O1-C2-C4-C5 -6°; C4-C5-C6-C7 5°; C5-C6-C7-C8 88°, 0.0
2: H13-O1-C2-Cl3 68°; O1-C2-C4-C5 -9°; C4-C5-C6-C7 -117°; C5-C6-C7-C8 77°, 0.3
3: H13-O1-C2-Cl3 -58°; O1-C2-C4-C5 -127°; C4-C5-C6-C7 2°; C5-C6-C7-C8 -90°, 0.5
4: H13-O1-C2-Cl3 -58°; O1-C2-C4-C5 -129°; C4-C5-C6-C7 -120°; C5-C6-C7-C8 -109°, 1.0
5: H13-O1-C2-Cl3 74°; O1-C2-C4-C5 125°; C4-C5-C6-C7 1°; C5-C6-C7-C8 -89°, 2.1

**CC(C)c1ccc2c(Br)c[nH]c2c1**

1: C1-C2-C4-C5 62°, 0.0
2: C1-C2-C4-C5 -118°, 1.1

**COc1cccc(CO)n1**

1: C1-O2-C3-C4 179°; C6-C7-C8-O9 -179°; C7-C8-O9-H19 -2°; hydrogen bond O9-H···N10 1.97 Å, 0.0
2: C1-O2-C3-C4 180°; C6-C7-C8-O9 -1°; C7-C8-O9-H19 178°, 6.8
3: C1-O2-C3-C4 1°; C6-C7-C8-O9 -179°; C7-C8-O9-H19 -1°; hydrogen bond O9-H···N10 1.97 Å, 12.9

**CS(=O)(=O)[C@H]1CC[C@H](COc2cc3nc[nH]c3cc2B(O)O)O1**

1: C1-S2-C5-C6 -177°; C7-C8-C9-O10 -175°; C8-C9-O10-C11 173°; C9-O10-C11-C12 20°; C18-C19-B20-O21 9°, 0.0
2: C1-S2-C5-C6 -175°; C7-C8-C9-O10 65°; C8-C9-O10-C11 176°; C9-O10-C11-C12 -68°; C18-C19-B20-O21 -173°, 16.1
3: C1-S2-C5-C6 -174°; C7-C8-C9-O10 -171°; C8-C9-O10-C11 -68°; C9-O10-C11-C12 -41°; C18-C19-B20-O21 -36°; hydrogen bond O22-H···O23 1.90 Å, 21.9
4: C1-S2-C5-C6 63°; C7-C8-C9-O10 64°; C8-C9-O10-C11 -176°; C9-O10-C11-C12 -4°; C18-C19-B20-O21 -178°, 24.8

**CS(=O)(=O)[C@H]1CC[C@@H](COc2cc3nc[nH]c3cc2B(O)O)O1**

1: C1-S2-C5-C6 -172°; C7-C8-C9-O10 172°; C8-C9-O10-C11 -168°; C9-O10-C11-C12 -28°; C18-C19-B20-O21 168°; hydrogen bond O21-H···O23 2.26 Å, 0.0
2: C1-S2-C5-C6 179°; C7-C8-C9-O10 -176°; C8-C9-O10-C11 -95°; C9-O10-C11-C12 -8°; C18-C19-B20-O21 -180°, 3.1
3: C1-S2-C5-C6 -175°; C7-C8-C9-O10 -65°; C8-C9-O10-C11 -178°; C9-O10-C11-C12 0°; C18-C19-B20-O21 -178°, 6.4
4: C1-S2-C5-C6 -176°; C7-C8-C9-O10 -75°; C8-C9-O10-C11 80°; C9-O10-C11-C12 56°; C18-C19-B20-O21 -6°, 14.5
5: C1-S2-C5-C6 80°; C7-C8-C9-O10 49°; C8-C9-O10-C11 -97°; C9-O10-C11-C12 7°; C18-C19-B20-O21 -6°, 31.7